Isomers, computed (gas phase, 298.15 K, from a machine-learned potential, ±1.5 kJ/mol)

C7H11FO2:

isomer: ΔH relative to the lowest isomer listed (kJ/mol)
CC(C)C(=O)CC(=O)CF: 0
C[C@H]1[C@H](F)CCO[C@H]1C=O: 24

C15H20FN3O3:

COC(=O)[C@]1(/C=N/O)CN[C@@H](NCc2ccccc2)C[C@H]1F: 0
COC(=O)[C@]1(/C=N/O)CN[C@H](NCc2ccccc2)C[C@H]1F: 3
COC(=O)[C@]1(/C=N\O)CN[C@H](NCc2ccccc2)C[C@H]1F: 4
COC(=O)[C@]1(/C=N/O)CN[C@H](NCc2ccccc2)C[C@@H]1F: 7

C6H7ClN2:

NCc1cccc(Cl)n1: 0
NCc1ccc(Cl)nc1: 9
NCc1ccc(Cl)cn1: 10
NCc1cnccc1Cl: 13
Clc1c[nH]c(C2CC2)n1: 72
Clc1nc(C2CC2)c[nH]1: 88

C13H22O:

CC(C)(C)[C@H]1CCC(=O)[C@@H](C2CC2)C1: 0
CC(C)(C)[C@H]1CCC(=O)[C@H](C2CC2)C1: 3